Conformers (computed, gas phase, atoms numbered as in the SMILES, hydrogens last, ±0.4 kJ/mol)

CCO[C@]12CCC[C@H]1[C@@H]([N+](=O)[O-])CN2C:

conformer: shape | ΔE (kJ/mol)
1: C1-C2-O3-C4 163°; C2-O3-C4-C5 49°; C8-C9-N10-O11 -89° | 0.0
2: C1-C2-O3-C4 111°; C2-O3-C4-C5 178°; C8-C9-N10-O11 94° | 1.3
3: C1-C2-O3-C4 -165°; C2-O3-C4-C5 -34°; C8-C9-N10-O11 -89° | 2.3
4: C1-C2-O3-C4 -171°; C2-O3-C4-C5 175°; C8-C9-N10-O11 -77° | 4.2
5: C1-C2-O3-C4 -108°; C2-O3-C4-C5 54°; C8-C9-N10-O11 -88° | 4.2

CCO[C@]12CCC[C@@H]1[C@H]([N+](=O)[O-])CN2C:

1: C1-C2-O3-C4 -162°; C2-O3-C4-C5 -44°; C8-C9-N10-O11 -123° | 0.0
2: C1-C2-O3-C4 -169°; C2-O3-C4-C5 -76°; C8-C9-N10-O11 -127° | 4.1
3: C1-C2-O3-C4 129°; C2-O3-C4-C5 -63°; C8-C9-N10-O11 -124° | 4.1
4: C1-C2-O3-C4 -151°; C2-O3-C4-C5 36°; C8-C9-N10-O11 42° | 10.5

CC(=O)N[C@]1(N(C)C)OCS[C@@H]1N(C)C:

1: C1-C2-N4-C5 -164°; C2-N4-C5-N6 -76°; N4-C5-N6-C7 -38°; S11-C12-N13-C14 77° | 0.0
2: C1-C2-N4-C5 -9°; C2-N4-C5-N6 61°; N4-C5-N6-C7 65°; S11-C12-N13-C14 74°; hydrogen bond N4-H···N13 2.10 Å | 10.7
3: C1-C2-N4-C5 -167°; C2-N4-C5-N6 -74°; N4-C5-N6-C7 152°; S11-C12-N13-C14 79° | 15.2
4: C1-C2-N4-C5 15°; C2-N4-C5-N6 -73°; N4-C5-N6-C7 163°; S11-C12-N13-C14 73° | 16.1
5: C1-C2-N4-C5 29°; C2-N4-C5-N6 -101°; N4-C5-N6-C7 68°; S11-C12-N13-C14 72° | 21.0